Computed geometry and vibrations of COC(=O)C1CCN(CO)CC1, C8H15NO3 (isolated molecules, Å, at the energy minimum)

27
COC(=O)C1CCN(CO)CC1
C -1.1903 2.7915 -3.2436
O -1.2229 1.9630 -2.0775
C -0.0171 1.7070 -1.5390
O 1.0113 2.1497 -1.9839
C -0.1419 0.7924 -0.3480
C -0.5514 -0.6144 -0.7969
C -0.6391 -1.5384 0.4055
N 0.6332 -1.5696 1.1151
C 0.6825 -2.5787 2.1297
O -0.2769 -2.4485 3.1782
C 1.0003 -0.2490 1.6048
C 1.1512 0.7276 0.4502
H -0.7566 3.7597 -3.0081
H -2.2234 2.8991 -3.5529
H -0.6016 2.3199 -4.0260
H -0.9457 1.1889 0.2799
H -1.5120 -0.5778 -1.3098
H 0.1955 -1.0003 -1.4940
H -0.8736 -2.5540 0.0848
H -1.4530 -1.2057 1.0657
H 0.4676 -3.5413 1.6716
H 1.6914 -2.5929 2.5461
H 0.0101 -1.7497 3.7681
H 1.9433 -0.3365 2.1475
H 0.2442 0.1428 2.3058
H 1.4145 1.7154 0.8289
H 1.9602 0.3999 -0.2022

Vibrational wavenumbers, cm⁻¹: 27, 58, 95, 126, 154, 155, 202, 237, 269, 287, 296, 327, 381, 404, 461, 485, 496, 673, 701, 783, 789, 831, 870, 932, 943, 986, 1002, 1014, 1041, 1046, 1076, 1136, 1145, 1164, 1183, 1185, 1190, 1215, 1232, 1250, 1297, 1323, 1337, 1351, 1361, 1376, 1379, 1396, 1413, 1421, 1433, 1479, 1484, 1496, 1496, 1502, 1503, 1509, 1517, 1793, 2922, 2965, 3032, 3044, 3045, 3057, 3066, 3068, 3080, 3105, 3112, 3122, 3148, 3178, 3851
Zero-point energy: 6.416 eV
Entropy at 298.15 K (vibrations below 60 cm^-1 counted as 60): 459.6 J/(mol K)
Rotational constants (GHz): 2.707, 0.415, 0.386